Calculated bond dissociation enthalpy by substituent (gas phase, 298.15 K, ±0.5 kcal/mol)

substituent	molecule	product	bond dissociation enthalpy (kcal/mol)
acetoxy	CC(=O)OCC(=O)SCC(=O)O	[CH2]OC(C)=O + O=[C]SCC(=O)O	80.9
cyanomethyl	N#CCCC(=O)SCC(=O)O	[CH2]CC#N + O=[C]SCC(=O)O	84.1
tert-butyl	CC(C)(C)CC(=O)SCC(=O)O	[CH2]C(C)(C)C + O=[C]SCC(=O)O	85.4
H	CC(=O)SCC(=O)O	[CH3] + O=[C]SCC(=O)O	84.6
methoxy	COCC(=O)SCC(=O)O	[CH2]OC + O=[C]SCC(=O)O	79.8

substituent	molecule	product	bond dissociation enthalpy (kcal/mol)
ethynyl	C#CCNCS	C#C[CH2] + [NH]CS	71.1
cyclopropyl	SCNCC1CC1	[NH]CS + [CH2]C1CC1	81.6
acetamido	CC(=O)NCNCS	[CH2]NC(C)=O + [NH]CS	81.3
carbamoyl	NC(=O)CNCS	[CH2]C(N)=O + [NH]CS	81.7
ethyl	CCCNCS	[CH2]CC + [NH]CS	83.7